Tautomeric equilibria, calculated (gas phase, 298.15 K, ±2 kJ/mol):

| tautomer A | tautomer B | ΔH (A to B) (kJ/mol) | ΔG (A to B) (kJ/mol) |
| --- | --- | --- | --- |
| CC(=O)NC(N)C(=O)NCCl | CC(O)=NC(N)=C(O)NCCl | 150 | 152 |
| CC(=O)NC(N)C(=O)NCCl | C=C(O)NC(N)C(O)=NCCl | 167 | 170 |
| CC(=O)NC(N)C(=O)NCCl | CC(O)=NC(N)C(O)=NCCl | 123 | 126 |
| CC(=O)NC(N)C(=O)NCCl | CC(=O)NC(=N)C(O)NCCl | 70 | 72 |
| CC(=O)Nc1ccoc1 | C=C(O)Nc1ccoc1 | 107 | 107 |
| CC(=O)Nc1ccoc1 | CC(O)=Nc1ccoc1 | 48 | 50 |
| COC(=O)CC(=O)Nc1cccc(OC(C)=O)c1 | COC(O)=CC(O)=Nc1cccc(OC(C)=O)c1 | 90 | 94 |
| COC(=O)CC(=O)Nc1cccc(OC(C)=O)c1 | C=C(O)Oc1cccc(NC(=O)CC(=O)OC)c1 | 102 | 104 |
| COC(=O)CC(=O)Nc1cccc(OC(C)=O)c1 | C=C(O)Oc1cccc(NC(=O)C=C(O)OC)c1 | 151 | 156 |
| COC(=O)CC(=O)Nc1cccc(OC(C)=O)c1 | C=C(O)Oc1cccc(NC(O)=CC(=O)OC)c1 | 143 | 148 |
| COC(=O)C1CCCC(N(C)C)C1 | COC(O)=C1CCCC(N(C)C)C1 | 117 | 114 |